(AlAs)3 clusters (from a machine-learned potential, ±0.05 eV), computed

isomer,shape,neighbours per atom,relative energy (eV)
A,compact,2.7,0.0
B,compact,3.0,0.1
C,round,3.3,0.2
D,compact,3.0,0.4
E,compact,2.7,0.4
F,compact,3.0,0.4

Isomer A (Å):
atom,x,y,z
Al,1.679,-0.645,0.433
Al,0.025,0.723,-1.428
Al,-0.541,0.987,1.118
As,1.621,1.748,0.174
As,-0.466,-1.412,1.346
As,0.094,-1.669,-1.136

Neighbours:
Al: 2 with 2 As, 1 with 3 As
As: 2 with 2 Al and 1 As, 1 with 3 Al

Isomer B (Å):
atom,x,y,z
Al,0.388,-0.394,-1.237
As,-0.597,1.294,-3.179
As,0.760,2.033,-1.252
Al,-1.581,1.771,-0.659
As,-1.978,-0.292,-1.881
Al,-2.335,3.219,-2.783

Neighbours:
Al: 2 with 3 As, 1 with 1 As
As: 2 with 2 Al and 1 As, 1 with 3 Al and 2 As

Isomer C (Å):
6
Al3As3
As      2.564     -0.393      2.156
Al      0.554      1.744      2.220
As      0.955     -2.300      2.265
Al      0.679     -0.409      0.534
As     -0.998     -0.744      2.339
Al      0.850     -0.354      3.955

Neighbours:
Al: 2 with 1 Al and 3 As, 1 with 2 Al
As: 2 with 2 Al and 1 As, 1 with 2 Al and 2 As

(AlCl3)3 clusters (machine-learned potential, ±0.05 eV)

isomer  shape    neighbours per atom  relative energy (eV)
A       compact  2.0                  0.0
B       compact  2.0                  0.1
C       long     2.2                  0.1
D       compact  2.0                  0.3

Isomer A (Å):
atom,x,y,z
Cl,-1.176,2.018,-0.280
Al,-1.680,0.161,0.894
Cl,0.089,-0.433,-2.400
Cl,2.933,-1.952,-0.919
Cl,0.045,2.877,-3.401
Al,0.481,1.688,-1.772
Al,0.872,-1.892,-0.864
Cl,-2.923,-1.012,-0.267
Cl,0.332,-0.823,1.050
Cl,2.280,1.783,-0.761
Cl,-2.180,0.787,2.796
Cl,-0.268,-3.599,-1.075

Neighbours:
Al: 3 with 4 Cl
Cl: 6 with 1 Al, 3 with 2 Al

Isomer B (Å):
Cl (0.01, 2.74, 0.20); Al (0.40, -1.34, -1.02); Al (0.64, 1.24, 1.77); Cl (1.70, -2.46, -2.16); Cl (1.70, -0.28, 0.48); Cl (-1.01, 0.40, 2.66); Cl (-1.26, -2.14, -0.10); Cl (2.14, 2.18, 2.83); Cl (-0.20, 0.39, -2.33); Al (-1.45, 1.97, -1.33); Cl (-1.60, 3.49, -2.73); Cl (-3.08, 1.13, -0.40)

Neighbours:
Al: 3 with 4 Cl
Cl: 6 with 1 Al, 3 with 2 Al

Isomer C (Å):
Cl -0.385 -3.283 -0.048
Cl -0.150 0.149 -0.745
Al 0.994 -1.803 -0.482
Cl 2.630 -1.464 0.733
Al 0.071 0.101 -2.967
Al -3.092 0.212 -3.752
Cl -3.864 0.596 -5.629
Cl 1.468 1.219 -4.012
Cl -1.665 1.753 -3.094
Cl 1.513 -1.782 -2.621
Cl -4.299 -0.415 -2.192
Cl -1.385 -1.285 -3.942

Neighbours:
Al: 2 with 4 Cl, 1 with 5 Cl
Cl: 5 with 1 Al, 4 with 2 Al

(AlF3)3 clusters (from a machine-learned potential, ±0.05 eV)

| isomer | shape | neighbours per atom | relative energy (eV) |
| --- | --- | --- | --- |
| A | compact | 2.0 | 0.0 |
| B | long | 2.2 | 0.2 |
| C | compact | 2.2 | 0.8 |
| D | compact | 2.0 | 1.0 |
| E | long | 2.2 | 7.0 |
| F | long | 2.2 | 7.1 |

Isomer A (Å):
12
Al3F9
F      -1.657     -1.000     -2.827
F       2.010     -2.358     -0.238
F       0.650      2.120     -0.139
F       0.545     -0.384      0.985
Al      0.659     -2.106      0.622
F      -1.142      1.522      2.020
F      -1.453      0.381     -0.460
Al     -1.971     -1.113     -1.241
Al     -0.327      1.119      0.679
F       0.241     -2.943      1.945
F      -3.402     -1.547     -0.615
F      -0.712     -2.090     -0.486

Neighbours:
Al: 3 with 4 F
F: 6 with 1 Al, 3 with 2 Al

Isomer B (Å):
F (-1.56, -0.77, -0.36); F (-1.53, -2.77, -2.34); Al (-0.76, -2.23, -1.03); F (-0.63, 1.37, -2.13); F (-0.26, -3.18, 0.18); F (0.45, 1.17, 2.87); F (0.91, 3.48, 1.24); Al (0.43, 1.94, 1.44); F (-1.04, 1.56, 0.54); F (1.11, 0.88, 0.17); Al (-0.36, 0.50, -0.79); F (0.46, -1.01, -1.42)

Neighbours:
Al: 2 with 4 F, 1 with 5 F
F: 5 with 1 Al, 4 with 2 Al

Isomer C (Å):
atom,x,y,z
F,-1.797,2.409,-0.756
Al,0.041,-1.224,0.998
Al,-1.249,1.012,-1.377
F,0.897,0.488,1.030
F,0.551,1.201,-1.494
F,-1.124,-0.210,-0.172
F,1.062,-1.250,-0.611
Al,1.682,0.354,-0.496
F,-1.320,-1.932,1.558
F,-1.730,0.410,-2.806
F,3.224,0.735,-0.752
F,1.300,-1.874,1.838

Neighbours:
Al: 2 with 4 F, 1 with 5 F
F: 5 with 1 Al, 4 with 2 Al

(AlP)6 clusters (from a machine-learned potential, ±0.5 kcal/mol)

isomer,shape,neighbours per atom,relative energy (kcal/mol)
A,compact,3.0,0
B,round,2.8,22
C,compact,3.3,27
D,compact,2.8,30
E,round,2.8,32
F,compact,3.0,34
G,compact,2.8,37

Isomer A (Å):
12
Al6P6
Al      0.431     -0.695      0.676
P      -0.802     -1.154      2.567
Al      0.753     -0.185      3.964
P      -0.424      1.384     -0.066
Al     -0.780      1.184      2.202
P      -0.007      2.045      4.195
P       2.621     -0.676     -0.043
Al      3.394      0.183      1.951
P       3.037     -0.018      4.218
Al      1.859      1.553      0.191
P       3.416      2.522      1.586
Al      2.182      2.062      3.477

Neighbours:
Al: 6 with 3 P
P: 6 with 3 Al

Isomer B (Å):
Al -0.100 -1.453 -2.028
Al 2.386 -0.684 -1.347
Al -1.439 0.180 0.430
P -1.321 2.465 0.057
P 0.650 1.867 -3.007
Al 0.852 1.956 -0.661
P 2.455 0.755 0.462
Al 0.814 -0.900 0.876
P 1.330 -2.623 -0.586
P 1.380 -0.230 -3.395
Al -1.402 1.392 -2.017
P -2.237 -0.726 -1.605

Neighbours:
Al: 4 with 3 P, 2 with 2 P
P: 4 with 3 Al, 2 with 2 Al and 1 P

Isomer C (Å):
Al (0.15, 0.30, 0.16); P (-0.22, -0.49, 2.26); Al (0.14, 0.24, 4.38); P (-0.24, 2.59, 0.01); Al (0.15, 2.11, 2.30); P (-0.25, 2.53, 4.59); P (2.41, -0.17, -0.16); Al (2.20, -0.00, 2.27); P (2.40, -0.24, 4.70); Al (2.03, 2.10, 0.21); P (2.85, 2.36, 2.31); Al (2.02, 2.05, 4.39)

Neighbours:
Al: 4 with 3 P, 2 with 4 P
P: 4 with 3 Al, 2 with 4 Al

(GaAs)2 clusters (from a machine-learned potential, ±0.05 eV)

| isomer | shape | neighbours per atom | relative energy (eV) |
| --- | --- | --- | --- |
| A | flat | 2.5 | 0.0 |
| B | flat | 2.0 | 0.4 |
| C | flattened | 1.5 | 0.9 |
| D | flat | 2.0 | 1.0 |
| E | flat | 2.0 | 1.1 |
| F | flattened | 2.0 | 1.2 |

Isomer A (Å):
4
As2Ga2
As      1.175     -0.115     -0.013
Ga      1.156      0.383      2.573
As     -0.799     -0.532      1.065
Ga     -0.781     -1.032     -1.521

Neighbours:
As: 2 with 1 As and 2 Ga
Ga: 2 with 2 As

Isomer B (Å):
As -1.474 0.632 -0.829
Ga -2.173 3.145 -1.670
As -0.768 0.335 1.297
Ga -1.288 2.692 0.853

Neighbours:
As: 1 with 1 As and 2 Ga, 1 with 1 As and 1 Ga
Ga: 1 with 1 As, 1 with 2 As

Isomer C (Å):
As 0.039 -1.411 -0.225
Ga -2.009 -0.660 -1.405
As -0.239 0.397 1.117
Ga -0.799 1.654 -0.947

Neighbours:
As: 2 with 1 As and 1 Ga
Ga: 2 with 1 As

(GaP)3 clusters (±0.05 eV)

isomer	shape	neighbours per atom	relative energy (eV)
A	compact	3.7	0.0
B	compact	2.7	0.5
C	compact	3.0	0.6
D	round	3.3	0.7
E	compact	3.3	0.8
F	long	3.3	0.8
G	compact	2.7	0.9

Isomer A (Å):
P (0.30, 1.36, -0.71); Ga (-0.66, 1.58, 1.75); Ga (2.88, 1.53, -1.02); Ga (-0.79, -0.82, 0.35); P (1.53, 0.36, 0.87); P (1.18, -0.63, -1.06)

Neighbours:
Ga: 2 with 3 P, 1 with 2 P
P: 2 with 3 Ga and 2 P, 1 with 2 Ga and 2 P

Isomer B (Å):
atom,x,y,z
Ga,1.187,-1.528,-1.485
Ga,0.780,-0.796,1.053
P,0.827,1.092,-0.551
P,-0.820,1.089,0.873
P,-0.967,-0.133,-0.963
Ga,-1.787,-1.537,1.091

Neighbours:
Ga: 2 with 1 P, 1 with 3 P
P: 2 with 1 Ga and 2 P, 1 with 3 Ga and 2 P

Isomer C (Å):
P (-0.53, 3.07, 0.07); Ga (0.32, 1.38, 1.48); Ga (1.85, 2.81, -0.75); Ga (-1.78, 0.04, 0.52); P (-0.38, 1.29, -1.15); P (1.40, 0.35, -0.35)

Neighbours:
Ga: 2 with 3 P, 1 with 1 P
P: 2 with 2 Ga and 1 P, 1 with 3 Ga and 2 P